**Bonds broken and formed (calculated, isolated molecules, 298.15 K, bond dissociation enthalpies in kcal/mol, ±0.5 kcal/mol)**

C=CC(=O)CCF + hydrogen peroxide (OO) → C=CC(=O)CO + OCF; broken C-C in C=CC(=O)CCF 86.4, O-O in hydrogen peroxide (OO) 50.1; formed C-O in C=CC(=O)CO 90.4, C-O in OCF 103.1; ΔH 136.5 - 193.5 = -57.0 kcal/mol

C=CC(=O)CN(C)C + chloromethane (CCl) → trimethylamine (CN(C)C) + C=CC(=O)CCl; broken N-C in C=CC(=O)CN(C)C 73.2, C-Cl in chloromethane (CCl) 83.6; formed N-C in trimethylamine (CN(C)C) 78.8, C-Cl in C=CC(=O)CCl 75.9; ΔH 156.8 - 154.7 = 2.1 kcal/mol

C=CC(=O)CSC + hydrogen ([H][H]) → C=CC(=O)CS + methane (C); broken S-C in C=CC(=O)CSC 75.3, H-H in hydrogen ([H][H]) 104.1; formed S-H in C=CC(=O)CS 87.6, C-H in methane (C) 104.7; ΔH 179.4 - 192.3 = -12.9 kcal/mol

C=CCC(=O)CS + hydrogen ([H][H]) → C=CCC=O + methanethiol (CS); broken C-C in C=CCC(=O)CS 76.9, H-H in hydrogen ([H][H]) 104.1; formed C-H in C=CCC=O 88.8, C-H in methanethiol (CS) 94.8; ΔH 181.0 - 183.6 = -2.6 kcal/mol

C=CCCC(=O)F + water (O) → O=C(F)CO + propene (C=CC); broken C-C in C=CCCC(=O)F 71.5, O-H in water (O) 118.6; formed C-O in O=C(F)CO 89.2, C-H in propene (C=CC) 87.4; ΔH 190.1 - 176.6 = 13.5 kcal/mol